Bonds broken and formed, calculated (gas phase, 298.15 K, bond dissociation enthalpies in kcal/mol, ±0.5 kcal/mol):

CC(C)CSCCl + bromine (BrBr) → CC(Br)CSCCl + bromomethane (CBr)
Broken: C-C in CC(C)CSCCl 86.9, Br-Br in bromine (BrBr) 46.0
Formed: C-Br in CC(Br)CSCCl 69.0, C-Br in bromomethane (CBr) 70.2
ΔH = 132.9 - 139.2 = -6.3 kcal/mol

CC(C)CSCF + hydrogen peroxide (OO) → CC(O)CSCF + methanol (CO)
Broken: C-C in CC(C)CSCF 87.4, O-O in hydrogen peroxide (OO) 50.1
Formed: C-O in CC(O)CSCF 96.1, C-O in methanol (CO) 91.8
ΔH = 137.5 - 187.9 = -50.4 kcal/mol

CC(C)CSCN + hydrogen chloride (Cl) → CC(C)(Cl)CSCN + hydrogen ([H][H])
Broken: C-H in CC(C)CSCN 95.2, Cl-H in hydrogen chloride (Cl) 103.0
Formed: C-Cl in CC(C)(Cl)CSCN 83.1, H-H in hydrogen ([H][H]) 104.1
ΔH = 198.2 - 187.2 = 11.0 kcal/mol

CC(C)CSCO + methane (C) → ethanol (CCO) + CC(C)CS
Broken: C-S in CC(C)CSCO 72.0, C-H in methane (C) 104.7
Formed: C-C in ethanol (CCO) 87.0, S-H in CC(C)CS 86.7
ΔH = 176.7 - 173.7 = 3.0 kcal/mol

CC(C)CSC[N+](=O)[O-] + hydrogen bromide (Br) → O=[N+]([O-])CBr + CC(C)CS
Broken: C-S in CC(C)CSC[N+](=O)[O-] 72.4, Br-H in hydrogen bromide (Br) 87.2
Formed: C-Br in O=[N+]([O-])CBr 63.4, S-H in CC(C)CS 86.7
ΔH = 159.6 - 150.1 = 9.5 kcal/mol

CCCSCC(C)(C)C + water (O) → CC(O)CSCC(C)(C)C + hydrogen ([H][H])
Broken: C-H in CCCSCC(C)(C)C 97.3, O-H in water (O) 118.6
Formed: C-O in CC(O)CSCC(C)(C)C 96.1, H-H in hydrogen ([H][H]) 104.1
ΔH = 215.9 - 200.2 = 15.7 kcal/mol

CCCSCC(C)C + ammonia (N) → CCCN + CC(C)CS
Broken: C-S in CCCSCC(C)C 73.0, N-H in ammonia (N) 107.2
Formed: C-N in CCCN 85.4, S-H in CC(C)CS 86.7
ΔH = 180.2 - 172.1 = 8.1 kcal/mol